**Electron affinities of radicals (calculated, gas phase, 298.15 K, ±2 kJ/mol)**

| radical | anion | electron affinity (kJ/mol) |
| --- | --- | --- |
| COCC(C)[CH]C=O | COCC(C)[CH-]C=O | 185 |
| COCC([CH]C=O)CC(C)(C)C | COCC([CH-]C=O)CC(C)(C)C | 192 |
| COCC([CH]C=O)[Si](C)(C)C | COCC([CH-]C=O)[Si](C)(C)C | 193 |
| [CH2]C(=O)OCC(CC=O)OC | [CH2-]C(=O)OCC(CC=O)OC | 199 |
| COCC([CH]C=O)SC | COCC([CH-]C=O)SC | 212 |
| COC([CH]C=O)Cc1ccc(C)cc1 | COC([CH-]C=O)Cc1ccc(C)cc1 | 213 |
| COCC([CH]C=O)OC | COCC([CH-]C=O)OC | 213 |
| COC([CH]C=O)CP(C)C | COC([CH-]C=O)CP(C)C | 215 |
| COC([CH]C=O)COC(C)=O | COC([CH-]C=O)COC(C)=O | 226 |